Computed electron affinities of radicals (gas phase, 298.15 K, from a machine-learned potential, ±2 kJ/mol)

{"radical": "NC[CH]S(=O)(=O)c1cc(Br)c[nH]1", "anion": "NC[CH-]S(=O)(=O)c1cc(Br)c[nH]1", "electron_affinity_kj_per_mol": 228.5}
{"radical": "NCCS(=O)(=O)C1=CC(Br)=C[N]1", "anion": "NCCS(=O)(=O)c1cc(Br)c[n-]1", "electron_affinity_kj_per_mol": 347.0}